**Calculated bonds broken and formed (gas phase, 298.15 K, bond dissociation enthalpies in kJ/mol, from a machine-learned potential, ±2 kJ/mol)**

FC(F)(F)c1ccc(C2CCO2)cc1 + C -> Cc1ccc(C2CCO2)cc1 + FC(F)F
Broken: C-C in FC(F)(F)c1ccc(C2CCO2)cc1 463.9, C-H in C 438.0
Formed: C-C in Cc1ccc(C2CCO2)cc1 432.2, C-H in FC(F)F 446.1
ΔH = 901.9 - 878.3 = 23.6 kJ/mol

FC(F)C1CCO1 + Cl -> ClC1CCO1 + FCF
Broken: C-C in FC(F)C1CCO1 385.7, Cl-H in Cl 431.1
Formed: C-Cl in ClC1CCO1 353.3, C-H in FCF 425.1
ΔH = 816.8 - 778.4 = 38.4 kJ/mol